# Molecules in contact (calculated, isolated molecules, best geometry found, against the relaxed molecules far apart, machine-learned potential, ±0.1 kcal/mol)

{"pair": "ClCCCBr with dimethyl ether, COC", "interaction_energy_kcal_per_mol": -3.9, "closest_contact": "H···O 2.54 Å"}
{"pair": "O=C(O)OCF with ethylene oxide, C1CO1", "interaction_energy_kcal_per_mol": -12.0, "closest_contact": "H···O 1.68 Å"}
{"pair": "tetrahydrofuran, C1CCOC1 with benzene, c1ccccc1", "interaction_energy_kcal_per_mol": -3.8, "closest_contact": "H···H 2.65 Å"}
{"pair": "SC1=CCCC1 with toluene, Cc1ccccc1", "interaction_energy_kcal_per_mol": -5.9, "closest_contact": "H···H 2.68 Å"}
{"pair": "O=CBCO with acetylene, C#C", "interaction_energy_kcal_per_mol": -9.6, "closest_contact": "B···C 1.96 Å"}
{"pair": "CC(=O)/N=C/N with acetonitrile, CC#N", "interaction_energy_kcal_per_mol": -6.8, "closest_contact": "H···N 2.09 Å"}